# Enthalpies of isomers of C6H4ClN7O2S2 (calculated, gas phase, 298.15 K, ±1.2 kJ/mol)

{"isomer": "CS(=O)(=O)c1cc(Cl)nnc1/N=N/c1nnsn1", "delta_h_relative_to_the_lowest_isomer_listed_kj_per_mol": 0}
{"isomer": "CS(=O)(=O)c1cc(Cl)nnc1/N=N\\c1nnsn1", "delta_h_relative_to_the_lowest_isomer_listed_kj_per_mol": 22}